**Calculated bond dissociation enthalpies (gas phase, 298.15 K, machine-learned potential, ±0.5 kcal/mol)**

C1CC2CNCSC2C1:

| bond | radicals formed | bond dissociation enthalpy (kcal/mol) |
| --- | --- | --- |
| C-H | C1C[C]2SCNCC2C1 + hydrogen atom, [H] | 90.0 |
| C-H | [CH]1NCC2CCCC2S1 + hydrogen atom, [H] | 90.8 |
| C-H | C1C[C]2CNCSC2C1 + hydrogen atom, [H] | 94.1 |
| C-H | [CH]1NCSC2CCCC12 + hydrogen atom, [H] | 95.2 |
| N-H | C1CC2C[N]CSC2C1 + hydrogen atom, [H] | 95.8 |
| C-H | [CH]1CC2CNCSC2C1 + hydrogen atom, [H] | 96.7 |
| C-H | [CH]1CCC2SCNCC12 + hydrogen atom, [H] | 96.8 |
| C-H | [CH]1CCC2CNCSC12 + hydrogen atom, [H] | 97.9 |

C1CC2CNCSC2S1:

| bond | radicals formed | bond dissociation enthalpy (kcal/mol) |
| --- | --- | --- |
| C-H | C1CC2CNCS[C]2S1 + hydrogen atom, [H] | 85.2 |
| C-H | [CH]1CC2CNCSC2S1 + hydrogen atom, [H] | 89.9 |
| C-H | [CH]1NCC2CCSC2S1 + hydrogen atom, [H] | 90.3 |
| C-H | [CH]1NCSC2SCCC12 + hydrogen atom, [H] | 93.0 |
| N-H | C1CC2C[N]CSC2S1 + hydrogen atom, [H] | 94.3 |
| C-H | C1C[C]2CNCSC2S1 + hydrogen atom, [H] | 95.5 |
| C-H | [CH]1CSC2SCNCC12 + hydrogen atom, [H] | 99.1 |